Computed proton affinities (gas phase, 298.15 K, from a machine-learned potential, ±1.8 kJ/mol)

C#CCC1CSCS1

ion formed	atom	proton affinity (kJ/mol)
C#CCC1CSC[SH+]1	S	839
C#CCC1C[SH+]CS1	S	836

C1CSCS1

ion formed	atom	proton affinity (kJ/mol)
C1C[SH+]CS1	S	823